## Calculated vibrations of C=Cc1c(C[C@H](S)c2nnon2)nc(SC)c2ccccc12, C15H14N4OS2 (isolated molecules, harmonic)

Vibrational wavenumbers, cm⁻¹: 23, 25, 37, 54, 61, 72, 86, 96, 112, 143, 153, 179, 183, 213, 217, 232, 252, 264, 309, 322, 372, 378, 421, 438, 456, 497, 514, 539, 551, 606, 638, 655, 663, 690, 702, 707, 716, 746, 769, 775, 778, 803, 842, 883, 894, 939, 948, 954, 978, 980, 983, 992, 999, 1007, 1021, 1035, 1048, 1053, 1066, 1093, 1119, 1166, 1182, 1208, 1234, 1260, 1290, 1307, 1325, 1325, 1340, 1350, 1362, 1380, 1414, 1425, 1456, 1463, 1466, 1477, 1480, 1485, 1538, 1594, 1596, 1617, 1660, 1681, 2694, 3036, 3060, 3102, 3121, 3142, 3150, 3157, 3164, 3186, 3194, 3208, 3221, 3240
Zero-point energy: 167.3 kcal/mol
Entropy at 298.15 K (vibrations below 60 cm^-1 counted as 60): 629.8 J/(mol K)
Rotational constants (GHz): 0.415, 0.150, 0.118